**Electron affinities of radicals, computed (gas phase, 298.15 K, machine-learned potential, ±2 kJ/mol)**

radical: anion; electron affinity (kJ/mol)
- CO[C](N)C(=O)OCN(C)C: CO[C-](N)C(=O)OCN(C)C; 107.9
- COC([NH])C(=O)OCN(C)C: COC([NH-])C(=O)OCN(C)C; 175.1
- [CH2]S(=O)(=O)c1c[nH]c2cc(F)ccc12: [CH2-]S(=O)(=O)c1c[nH]c2cc(F)ccc12; 223.6
- COc1cccc(S(=O)(=O)[N]CC2CC2)c1: COc1cccc(S(=O)(=O)[N-]CC2CC2)c1; 313.3
- CS(=O)(=O)C1=C[N]c2cc(F)ccc21: CS(=O)(=O)c1c[n-]c2cc(F)ccc12; 339.9